**Conformers (calculated, isolated molecules, atoms numbered as in the SMILES, hydrogens last, machine-learned potential, ±0.4 kJ/mol)**

ClC[C@H]1CC[C@H](Oc2ccccc2)C1

conformer: shape | ΔE (kJ/mol)
- 1: Cl1-C2-C3-C4 -58°; C5-C6-O7-C8 175°; C6-O7-C8-C9 174° | 0.00
- 2: Cl1-C2-C3-C4 -58°; C5-C6-O7-C8 75°; C6-O7-C8-C9 -174° | 0.13
- 3: Cl1-C2-C3-C4 64°; C5-C6-O7-C8 75°; C6-O7-C8-C9 -2° | 1.95
- 4: Cl1-C2-C3-C4 64°; C5-C6-O7-C8 169°; C6-O7-C8-C9 0° | 2.87
- 5: Cl1-C2-C3-C4 64°; C5-C6-O7-C8 168°; C6-O7-C8-C9 3° | 2.91

ClC[C@H]1CC[C@@H](Oc2ccccc2)C1

- 1: Cl1-C2-C3-C4 175°; C5-C6-O7-C8 -74°; C6-O7-C8-C9 173° | 0.00
- 2: Cl1-C2-C3-C4 62°; C5-C6-O7-C8 -171°; C6-O7-C8-C9 -179° | 0.00
- 3: Cl1-C2-C3-C4 178°; C5-C6-O7-C8 -173°; C6-O7-C8-C9 1° | 0.58
- 4: Cl1-C2-C3-C4 179°; C5-C6-O7-C8 -78°; C6-O7-C8-C9 1° | 2.41
- 5: Cl1-C2-C3-C4 180°; C5-C6-O7-C8 -77°; C6-O7-C8-C9 3° | 2.88